## Bond strengths of CS(=O)(=O)C1CN(C(N)=O)CCO1, computed (isolated molecules, 298.15 K, ±0.02 eV)

bond: radicals formed | bond dissociation enthalpy (eV)
N-H: CS(=O)(=O)C1CN(C([NH])=O)CCO1 + hydrogen atom, [H] | 4.736
C-H: [CH2]S(=O)(=O)C1CN(C(N)=O)CCO1 + hydrogen atom, [H] | 4.549
C-H: CS(=O)(=O)C1CN(C(N)=O)C[CH]O1 + hydrogen atom, [H] | 4.339
C-N: CS(=O)(=O)C1CN([C]=O)CCO1 + amino radical, [NH2] | 4.233
C-H: CS(=O)(=O)[C]1CN(C(N)=O)CCO1 + hydrogen atom, [H] | 4.192
C-H: CS(=O)(=O)C1CN(C(N)=O)[CH]CO1 + hydrogen atom, [H] | 4.084
C-N: CS(=O)(=O)C1C[N]CCO1 + N[C]=O | 3.931
C-H: CS(=O)(=O)C1[CH]N(C(N)=O)CCO1 + hydrogen atom, [H] | 3.899
C-S: methyl radical, [CH3] + NC(=O)N1CCOC([S](=O)=O)C1 | 3.114
C-S: C[S](=O)=O + NC(=O)N1C[CH]OCC1 | 2.977